**Geometry, calculated (isolated molecules, Å, at the energy minimum)**

**COCCO[C@@H]1CC[C@H](CN)C1, C9H19NO2**

Rotational constants (GHz): 1.185, 0.563, 0.450

31
COCCO[C@@H]1CC[C@H](CN)C1
H 1.8957 -0.8750 0.3247
H 0.4416 -1.1236 2.4172
C -2.1891 -0.6993 -0.2783
H 3.1677 1.0952 -0.3315
H -1.4162 1.9557 0.2349
H -0.8902 2.3531 1.8705
C -0.8096 -1.0140 -3.6329
H -2.9581 -1.2674 0.2590
H -2.5648 0.3142 -0.4435
H 0.1169 0.3188 3.3771
O -0.9892 -0.6888 0.4599
H 1.1726 2.6040 0.5539
H -1.3713 -2.2745 -1.4675
H -1.6926 -1.2979 -4.2151
O -1.1727 -0.4427 -2.3995
H 1.9446 1.3323 2.3877
C 0.2621 -0.0501 2.3618
H 0.7858 1.1483 -0.3689
H -1.9119 0.1288 2.1173
C 2.4262 -0.2281 1.0350
C -0.7455 1.6586 1.0395
H -0.1865 -1.9023 -3.4890
C 1.4135 0.7121 1.6641
C -1.9233 -1.3386 -1.6131
H -2.8748 -1.5724 -2.1073
H -0.2457 -0.2668 -4.1834
C -0.9871 0.2370 1.5405
H 4.2043 -0.0945 0.0299
C 0.7229 1.6146 0.6169
H 2.8537 -0.8696 1.8076
N 3.5212 0.5329 0.4324

**O=C(O[C@@H]1CCCCCOC1)[C@@H]1CCC[C@@H]2CCN[C@@H]21, C16H27NO3**

Rotational constants (GHz): 0.655, 0.205, 0.175

47
O=C(O[C@@H]1CCCCCOC1)[C@@H]1CCC[C@@H]2CCN[C@@H]21
H -1.1296 0.6678 2.4685
O -1.0867 1.9485 -1.8706
H -3.7172 1.5901 3.2771
H -1.2637 -1.3822 3.1210
H 4.1982 -2.0063 -1.1043
H 1.6999 2.4345 -0.8613
H 2.9650 -0.6686 -3.1208
H -4.0119 0.6234 1.8704
H 4.5615 -0.0099 -2.8024
C -2.5393 -2.0307 1.5611
O -0.5149 1.3189 0.2114
C 1.2444 1.5603 -1.3422
H 3.9681 0.6276 -0.5571
C 3.3689 -1.4744 -0.6381
H -4.1993 -0.8334 3.7195
H 3.1990 1.5500 -4.1857
O -1.7517 -1.2983 0.6307
H 0.9708 0.8080 -3.3251
C -3.2879 0.7944 2.6686
H -2.5133 -2.4812 3.6416
H 3.5579 2.2802 -2.6301
H 2.0381 -2.4909 -2.0252
H -2.2276 -3.0684 1.4443
H 3.5010 -1.5180 0.4441
C -1.9027 1.1399 0.5549
H 1.8259 0.4785 0.4115
C -2.3251 -1.6101 3.0096
H -3.4569 -0.2718 0.0680
C 3.4986 0.1263 -2.5927
N 1.0753 -0.8981 -1.0266
H 0.3168 -1.0502 -0.3750
C 3.2665 -0.0180 -1.0903
H -2.7917 -0.1807 4.5183
H -3.5968 -1.9685 1.2817
C -1.9534 1.2578 2.0685
C 1.8309 0.3114 -0.6711
C 2.0007 -2.0468 -1.0284
H 1.1281 2.5524 -3.2425
C -2.3698 -0.1960 -0.0035
C -3.1875 -0.4620 3.5398
C 3.0060 1.4683 -3.1154
H 1.6701 -2.8234 -0.3384
C -0.2410 1.6443 -1.0690
H -2.1059 -0.2339 -1.0599
H -1.7462 2.2951 2.3289
H -2.4888 1.9258 0.0753
C 1.5170 1.6185 -2.8393

**O=C(O[C@@H]1CCCCCOC1)[C@@H]1CCC[C@@H]2CCN[C@H]21, C16H27NO3**

Rotational constants (GHz): 0.787, 0.152, 0.136

47
O=C(O[C@@H]1CCCCCOC1)[C@@H]1CCC[C@@H]2CCN[C@H]21
C 3.8803 1.9333 1.4908
C 0.8727 2.6271 0.7668
C -4.3018 -2.3608 -1.4215
H 0.0402 2.6650 0.0563
C 1.5361 1.2606 0.6642
C -1.2373 -1.1675 0.3388
H 5.4456 2.1677 0.0314
C -1.5301 -3.5874 1.0541
H 2.9858 -0.0257 1.4861
O -0.0975 0.2845 -1.2131
C 2.6669 1.0082 1.6387
H -3.3341 -4.5341 0.3206
C -2.2530 -1.4316 -0.7506
C 2.4033 3.6913 -0.7203
H -0.9928 -4.5189 1.2369
H -3.7245 -2.0832 0.6234
H -2.0165 -3.3131 1.9944
C -0.5308 -2.4923 0.6774
H 1.9639 2.9267 -1.3665
N -3.0914 -0.2993 -1.1131
H -3.9674 -2.9550 -2.2740
H 4.3539 3.6069 -1.5570
C -4.2944 -0.8569 -1.7736
H 3.6678 2.8959 1.9524
H 4.2818 4.3104 0.0486
C -0.2344 -0.1266 -0.0852
C 4.3548 2.1678 0.0458
H -2.1534 -4.1767 -0.9332
H -5.2896 -2.7154 -1.1338
H -2.5915 0.3364 -1.7183
H -1.7114 -1.8417 -1.6187
O 1.7670 3.6943 0.5533
H 0.0434 -2.8108 -0.1980
C 3.9006 3.4931 -0.5687
C -3.2734 -2.4613 -0.3013
H 0.4764 2.7559 1.7740
H 4.6914 1.4830 2.0647
H 0.1794 -2.3327 1.4884
H -5.1837 -0.3557 -1.3925
O 0.5167 0.2785 0.9536
H -4.2714 -0.7121 -2.8556
H 2.2110 4.6602 -1.1853
C -2.6074 -3.7921 -0.0146
H 1.8697 1.0896 -0.3568
H -1.7493 -0.7906 1.2281
H 4.0517 1.3342 -0.5943
H 2.2768 1.0712 2.6570

**O=C(O[C@@H]1CCCCCOC1)[C@@H]1CCC[C@H]2CCN[C@@H]21, C16H27NO3**

Rotational constants (GHz): 0.742, 0.167, 0.147

47
O=C(O[C@@H]1CCCCCOC1)[C@@H]1CCC[C@H]2CCN[C@@H]21
N -1.2256 2.4902 -0.1944
H -0.0509 -3.5578 -2.8178
H 3.3167 3.1056 2.3889
C -1.2871 4.0344 1.6474
C 0.8262 -2.6026 -0.3685
C 1.2464 3.7231 2.2460
C 0.3475 -4.0139 0.0045
H -0.3948 -5.8485 -0.8334
C -0.6280 -4.3728 -2.3767
C 1.2092 1.8201 -0.0956
H 2.1482 1.8155 2.6395
H -1.8253 4.0279 2.5929
H -0.5690 -3.9354 0.5876
C -0.2751 -1.5539 -0.3427
H 0.4634 3.7940 -0.3030
O 0.8000 0.0518 1.5043
H -2.0854 -0.8709 -1.2280
H -3.0061 2.9193 0.8537
C -1.4088 -1.7199 -1.3407
O 0.2887 -0.2659 -0.6636
H -0.7034 -5.1350 -3.1564
H 1.0890 -4.4781 0.6555
H -1.0090 5.0673 1.4286
H 1.4951 4.6633 1.7415
C 0.1261 -4.9546 -1.1855
C 2.3653 2.6997 2.0409
C -2.1252 3.4461 0.4897
H 2.8761 3.1456 0.0012
H -1.0197 -1.7054 -2.3620
C 2.5131 2.2875 0.5740
C -0.0361 3.1620 1.6664
H -2.5015 -3.5252 -3.0035
H 1.3644 1.7478 -1.1730
H 1.5752 -2.2698 0.3500
H -2.4649 4.2400 -0.1799
H -0.2660 2.2168 2.1653
C -2.0394 -3.8978 -2.0818
O -2.1253 -2.9077 -1.0713
H 1.1013 -5.2907 -1.5464
C 0.1287 2.8625 0.1866
C 0.7579 0.4571 0.3687
H -2.6450 -4.7261 -1.7145
H -0.6951 -1.5070 0.6617
H -1.3602 2.5025 -1.1958
H 3.2692 1.5064 0.4822
H 1.3069 -2.5956 -1.3503
H 1.1325 3.9483 3.3077